## Calculated reaction thermochemistry (isolated molecules, 298.15 K, machine-learned potential, ±0.6 kcal/mol)

{"reaction": "CS(=O)(=O)N1CCN=N1 + ClCl (chlorine) ⇌ O=S(=O)(CCl)N1CCN=N1 + Cl (hydrogen chloride)", "type": "chlorination of a saturated carbon", "heat_of_reaction_kcal_per_mol": -22.3, "gibbs_energy_of_reaction_kcal_per_mol": -21.6}